Calculated reaction thermochemistry (isolated molecules, 298.15 K, ±0.8 kcal/mol)

reaction	type	ΔH (kcal/mol)	ΔG (kcal/mol)
O=P(O)(O)CCc1ccccc1 + nitric acid, O[N+](=O)[O-] -> O=[N+]([O-])c1cccc(CCP(=O)(O)O)c1 + water, O	nitration of the aromatic ring with nitric acid	-29.2	-28.6
O=P(O)(O)CCc1ccccc1 + chlorine, ClCl -> O=P(O)(O)CCc1ccc(Cl)cc1 + hydrogen chloride, Cl	chlorination of the aromatic ring	-29.1	-28.5
O=P(O)(O)CCc1ccccc1 + chlorine, ClCl -> O=P(O)(O)C(Cl)Cc1ccccc1 + hydrogen chloride, Cl	chlorination of a saturated carbon	-26.1	-25.2
O=P(O)(O)CCc1ccccc1 + methane, C -> ethylbenzene, CCc1ccccc1 + methylphosphonic acid, CP(=O)(O)O	exchange of groups with methane	2.7	-0.8
O=P(O)(O)CCc1ccccc1 + nitric acid, O[N+](=O)[O-] -> O=[N+]([O-])c1ccccc1CCP(=O)(O)O + water, O	nitration of the aromatic ring with nitric acid	-27.4	-25.6
O=P(O)(O)CCc1ccccc1 + chlorine, ClCl -> O=P(O)(O)CC(Cl)c1ccccc1 + hydrogen chloride, Cl	chlorination of a saturated carbon	-28.9	-28.4
O=P(O)(O)CCc1ccccc1 + chlorine, ClCl -> O=P(O)(O)CCc1ccccc1Cl + hydrogen chloride, Cl	chlorination of the aromatic ring	-30.0	-29.2
O=P(O)(O)CCc1ccccc1 + methane, C -> CCP(=O)(O)O + toluene, Cc1ccccc1	exchange of groups with methane	4.0	-0.1
O=P(O)(O)CCl + chlorine, ClCl -> O=P(O)(O)C(Cl)Cl + hydrogen chloride, Cl	chlorination of a saturated carbon	-22.8	-21.9
O=P(O)(O)CCl + water, O -> O=P(O)(O)CO + hydrogen chloride, Cl	exchange of chlorine for hydroxyl	4.9	5.2
O=P(O)(O)CO + chlorine, ClCl -> O=P(O)(O)C(O)Cl + hydrogen chloride, Cl	chlorination of a saturated carbon	-30.9	-29.5
O=P(O)(O)CO -> O=CP(=O)(O)O + hydrogen, [H][H]	loss of hydrogen from the alcohol	26.4	18.3
O=P(O)(O)COC(F)(F)F + chlorine, ClCl -> O=P(O)(O)C(Cl)OC(F)(F)F + hydrogen chloride, Cl	chlorination of a saturated carbon	-25.0	-24.2
O=P(O)(O)COc1ccccc1 + nitric acid, O[N+](=O)[O-] -> O=[N+]([O-])c1cccc(OCP(=O)(O)O)c1 + water, O	nitration of the aromatic ring with nitric acid	-30.0	-28.5
O=P(O)(O)COc1ccccc1 + chlorine, ClCl -> O=P(O)(O)C(Cl)Oc1ccccc1 + hydrogen chloride, Cl	chlorination of a saturated carbon	-27.9	-27.2
O=P(O)(O)COc1ccccc1 + nitric acid, O[N+](=O)[O-] -> O=[N+]([O-])c1ccc(OCP(=O)(O)O)cc1 + water, O	nitration of the aromatic ring with nitric acid	-30.8	-29.0
O=P(O)(O)COc1ccccc1 + chlorine, ClCl -> O=P(O)(O)COc1ccc(Cl)cc1 + hydrogen chloride, Cl	chlorination of the aromatic ring	-28.6	-28.0
O=P(O)(O)COc1ccccc1 + chlorine, ClCl -> O=P(O)(O)COc1ccccc1Cl + hydrogen chloride, Cl	chlorination of the aromatic ring	-28.2	-27.5
O=P(O)(O)CS + chlorine, ClCl -> O=P(O)(O)C(S)Cl + hydrogen chloride, Cl	chlorination of a saturated carbon	-24.4	-23.4